**Calculated bond lengths and angles of CO[C@@]1(CP(C)C)SCCC[C@@H]1/N=C/c1nnn[nH]1 (gas phase, atoms numbered as in the SMILES, hydrogens last)**

bond     length (Å)
C1-O2    1.417
O2-C3    1.417
C3-C4    1.530
C4-P5    1.855
P5-C6    1.836
P5-C7    1.835
C3-S8    1.827
S8-C9    1.807
C9-C10   1.519
C10-C11  1.523
C11-C12  1.530
C12-N13  1.452
N13=C14  1.271
C14-C15  1.458
C15:N16  1.315
N16:N17  1.359
N17:N18  1.293
N18:N19  1.338
C12-C3   1.542
N19:C15  1.340
C1-H20   1.089
C1-H21   1.091
C1-H22   1.086
C4-H23   1.094
C4-H24   1.092
C6-H25   1.092
C6-H26   1.089
C6-H27   1.089
C7-H28   1.088
C7-H29   1.092
C7-H30   1.090
C9-H31   1.089
C9-H32   1.091
C10-H33  1.092
C10-H34  1.090
C11-H35  1.091
C11-H36  1.091
C12-H37  1.096
C14-H38  1.090
N19-H39  1.006

angle       value (degrees)
C1-O2-C3    117.0
O2-C3-C4    112.6
O2-C3-S8    112.9
O2-C3-C12   102.8
C4-C3-S8    105.6
C4-C3-C12   111.6
S8-C3-C12   111.5
C3-C4-P5    115.2
C4-P5-C6    97.1
C4-P5-C7    101.6
C6-P5-C7    99.0
C3-S8-C9    98.8
S8-C9-C10   111.7
C9-C10-C11  111.5